Calculated positions (Å), relaxed molecules. Atoms in the order of the SMILES, hydrogens last

COCc1cccc(/C=C\c2ccc(Cl)cc2)c1:

atom,x (Å),y (Å),z (Å)
C1,-0.971,-1.723,2.215
O2,-1.964,-0.847,2.704
C3,-1.738,0.490,2.300
C4,-1.918,0.690,0.818
C5,-3.166,0.459,0.234
C6,-3.341,0.643,-1.130
C7,-2.271,1.043,-1.924
C8,-1.008,1.245,-1.366
C9,0.110,1.658,-2.231
C10,1.397,1.285,-2.146
C11,1.987,0.291,-1.231
C12,3.223,0.549,-0.636
C13,3.809,-0.364,0.234
C14,3.155,-1.559,0.494
Cl15,3.868,-2.703,1.581
C16,1.940,-1.857,-0.109
C17,1.364,-0.932,-0.968
C18,-0.854,1.080,0.016
H19,-0.969,-1.758,1.121
H20,-1.197,-2.710,2.607
H21,0.024,-1.416,2.553
H22,-0.730,0.806,2.594
H23,-2.461,1.087,2.855
H24,-3.993,0.141,0.856
H25,-4.311,0.479,-1.578
H26,-2.410,1.190,-2.987
H27,-0.149,2.351,-3.022
H28,2.094,1.756,-2.830
H29,3.729,1.483,-0.845
H30,4.759,-0.154,0.702
H31,1.458,-2.803,0.091
H32,0.419,-1.161,-1.442
H33,0.112,1.260,0.468

FC/C=C/C=C\C=C/C(F)F:

atom,x (Å),y (Å),z (Å)
F1,-0.817,3.319,2.068
C2,-0.105,2.639,3.037
C3,0.341,1.307,2.544
C4,0.079,0.825,1.323
C5,0.548,-0.476,0.893
C6,0.347,-1.046,-0.314
C7,-0.406,-0.446,-1.401
C8,-0.582,-0.962,-2.627
C9,-0.013,-2.244,-3.112
F10,-1.017,-3.091,-3.476
F11,0.726,-2.020,-4.236
H12,-0.751,2.534,3.910
H13,0.751,3.256,3.315
H14,0.918,0.717,3.250
H15,-0.497,1.437,0.643
H16,1.125,-1.034,1.622
H17,0.776,-2.025,-0.475
H18,-0.876,0.507,-1.202
H19,-1.171,-0.431,-3.362
H20,0.620,-2.768,-2.401